Bond strengths, calculated (isolated molecules, 298.15 K, some bonds left out, ±2 kJ/mol)

**CC(C)(C)C1CCN(C(F)(F)F)CC1**

bond	radicals formed	bond dissociation enthalpy (kJ/mol)
C-C	methyl radical, [CH3] + C[C](C)C1CCN(C(F)(F)F)CC1	359
C-C	tert-butyl radical, C[C](C)C + FC(F)(F)N1CC[CH]CC1	352
C-N	CC(C)(C)C1CC[N]CC1 + F[C](F)F	409
C-F	CC(C)(C)C1CCN([C](F)F)CC1 + fluorine atom, [F]	524
C-H	[CH2]C(C)(C)C1CCN(C(F)(F)F)CC1 + hydrogen atom, [H]	426
C-H	CC(C)(C)[C]1CCN(C(F)(F)F)CC1 + hydrogen atom, [H]	409
C-H	CC(C)(C)C1[CH]CN(C(F)(F)F)CC1 + hydrogen atom, [H]	419
C-H	CC(C)(C)C1C[CH]N(C(F)(F)F)CC1 + hydrogen atom, [H]	398

**CC(C)(C)C1CCN(C(N)=O)CC1**

bond	radicals formed	bond dissociation enthalpy (kJ/mol)
C-C	methyl radical, [CH3] + C[C](C)C1CCN(C(N)=O)CC1	358
C-C	tert-butyl radical, C[C](C)C + NC(=O)N1CC[CH]CC1	348
C-N	CC(C)(C)C1CC[N]CC1 + N[C]=O	374
C-N	CC(C)(C)C1CCN([C]=O)CC1 + amino radical, [NH2]	393
C-H	[CH2]C(C)(C)C1CCN(C(N)=O)CC1 + hydrogen atom, [H]	424
C-H	CC(C)(C)[C]1CCN(C(N)=O)CC1 + hydrogen atom, [H]	406
C-H	CC(C)(C)C1[CH]CN(C(N)=O)CC1 + hydrogen atom, [H]	417
C-H	CC(C)(C)C1C[CH]N(C(N)=O)CC1 + hydrogen atom, [H]	382
N-H	CC(C)(C)C1CCN(C([NH])=O)CC1 + hydrogen atom, [H]	443

**CC(C)(C)C1CCN(C2CC2)CC1**

bond	radicals formed	bond dissociation enthalpy (kJ/mol)
C-C	methyl radical, [CH3] + C[C](C)C1CCN(C2CC2)CC1	359
C-C	tert-butyl radical, C[C](C)C + [CH]1CCN(C2CC2)CC1	351
C-N	CC(C)(C)C1CC[N]CC1 + [CH]1CC1	385
C-H	[CH2]C(C)(C)C1CCN(C2CC2)CC1 + hydrogen atom, [H]	426
C-H	CC(C)(C)[C]1CCN(C2CC2)CC1 + hydrogen atom, [H]	408
C-H	CC(C)(C)C1[CH]CN(C2CC2)CC1 + hydrogen atom, [H]	417
C-H	CC(C)(C)C1C[CH]N(C2CC2)CC1 + hydrogen atom, [H]	388
C-H	CC(C)(C)C1CCN([C]2CC2)CC1 + hydrogen atom, [H]	416
C-H	CC(C)(C)C1CCN(C2[CH]C2)CC1 + hydrogen atom, [H]	458

**CC(C)(C)C1CCN(Cc2ccccc2)CC1**

bond	radicals formed	bond dissociation enthalpy (kJ/mol)
C-C	methyl radical, [CH3] + C[C](C)C1CCN(Cc2ccccc2)CC1	359
C-C	tert-butyl radical, C[C](C)C + [CH]1CCN(Cc2ccccc2)CC1	351
C-N	CC(C)(C)C1CC[N]CC1 + benzyl radical, [CH2]c1ccccc1	293
C-C	[CH2]N1CCC(C(C)(C)C)CC1 + phenyl radical, [c]1ccccc1	399
C-H	[CH2]C(C)(C)C1CCN(Cc2ccccc2)CC1 + hydrogen atom, [H]	425
C-H	CC(C)(C)[C]1CCN(Cc2ccccc2)CC1 + hydrogen atom, [H]	408
C-H	CC(C)(C)C1[CH]CN(Cc2ccccc2)CC1 + hydrogen atom, [H]	417
C-H	CC(C)(C)C1C[CH]N(Cc2ccccc2)CC1 + hydrogen atom, [H]	386
C-H	CC(C)(C)C1CCN([CH]c2ccccc2)CC1 + hydrogen atom, [H]	353
C-H	CC(C)(C)C1CCN(Cc2[c]cccc2)CC1 + hydrogen atom, [H]	471
C-H	CC(C)(C)C1CCN(Cc2c[c]ccc2)CC1 + hydrogen atom, [H]	470
C-H	CC(C)(C)C1CCN(Cc2cc[c]cc2)CC1 + hydrogen atom, [H]	472

**CC(C)(C)C1CCN([N+](=O)[O-])CC1**

bond	radicals formed	bond dissociation enthalpy (kJ/mol)
C-C	methyl radical, [CH3] + C[C](C)C1CCN([N+](=O)[O-])CC1	360
C-C	tert-butyl radical, C[C](C)C + O=[N+]([O-])N1CC[CH]CC1	350
C-H	[CH2]C(C)(C)C1CCN([N+](=O)[O-])CC1 + hydrogen atom, [H]	426
C-H	CC(C)(C)[C]1CCN([N+](=O)[O-])CC1 + hydrogen atom, [H]	408
C-H	CC(C)(C)C1[CH]CN([N+](=O)[O-])CC1 + hydrogen atom, [H]	418
C-H	CC(C)(C)C1C[CH]N([N+](=O)[O-])CC1 + hydrogen atom, [H]	388
N-N	CC(C)(C)C1CC[N]CC1 + O=[N+][O-]	205

**CC(C)(C)N1CCC(Br)CC1**

bond	radicals formed	bond dissociation enthalpy (kJ/mol)
C-C	methyl radical, [CH3] + C[C](C)N1CCC(Br)CC1	339
C-N	tert-butyl radical, C[C](C)C + BrC1CC[N]CC1	319
C-Br	CC(C)(C)N1CC[CH]CC1 + bromine atom, [Br]	303
C-H	[CH2]C(C)(C)N1CCC(Br)CC1 + hydrogen atom, [H]	423
C-H	CC(C)(C)N1[CH]CC(Br)CC1 + hydrogen atom, [H]	382
C-H	CC(C)(C)N1CC[C](Br)CC1 + hydrogen atom, [H]	409